Calculated conformers (isolated molecules, atoms numbered as in the SMILES, hydrogens last, machine-learned potential, ±0.4 kJ/mol):

CC/C=C/[C@H](C=O)[C@H]1CO1:

conformer	shape	relative energy (kJ/mol)
1	C1-C2-C3-C4 117°; C3-C4-C5-C6 -113°; C4-C5-C6-O7 -118°; C4-C5-C8-C9 -149°	0.00
2	C1-C2-C3-C4 -120°; C3-C4-C5-C6 -112°; C4-C5-C6-O7 -118°; C4-C5-C8-C9 -149°	0.17
3	C1-C2-C3-C4 -1°; C3-C4-C5-C6 -113°; C4-C5-C6-O7 -117°; C4-C5-C8-C9 -149°	0.28
4	C1-C2-C3-C4 117°; C3-C4-C5-C6 -110°; C4-C5-C6-O7 -130°; C4-C5-C8-C9 -36°	0.33
5	C1-C2-C3-C4 -2°; C3-C4-C5-C6 -109°; C4-C5-C6-O7 -129°; C4-C5-C8-C9 -35°	0.50

CC/C=C\[C@H](C=O)[C@H]1CO1:

conformer	shape	relative energy (kJ/mol)
1	C1-C2-C3-C4 -108°; C3-C4-C5-C6 -137°; C4-C5-C6-O7 -120°; C4-C5-C8-C9 -146°	0.00
2	C1-C2-C3-C4 108°; C3-C4-C5-C6 -117°; C4-C5-C6-O7 -118°; C4-C5-C8-C9 -150°	2.00
3	C1-C2-C3-C4 -120°; C3-C4-C5-C6 -95°; C4-C5-C6-O7 -134°; C4-C5-C8-C9 -32°	2.14
4	C1-C2-C3-C4 -116°; C3-C4-C5-C6 -150°; C4-C5-C6-O7 -31°; C4-C5-C8-C9 84°	2.89
5	C1-C2-C3-C4 110°; C3-C4-C5-C6 -140°; C4-C5-C6-O7 -32°; C4-C5-C8-C9 82°	3.10

CC/C=C/C(C=O)C=O:

conformer	shape	relative energy (kJ/mol)
1	C1-C2-C3-C4 -116°; C3-C4-C5-C6 103°; C4-C5-C6-O7 116°; C4-C5-C8-O9 2°	0.00
2	C1-C2-C3-C4 0°; C3-C4-C5-C6 -104°; C4-C5-C6-O7 -116°; C4-C5-C8-O9 -1°	0.02
3	C1-C2-C3-C4 120°; C3-C4-C5-C6 126°; C4-C5-C6-O7 -122°; C4-C5-C8-O9 -112°	0.36
4	C1-C2-C3-C4 -119°; C3-C4-C5-C6 -107°; C4-C5-C6-O7 163°; C4-C5-C8-O9 2°	0.37
5	C1-C2-C3-C4 1°; C3-C4-C5-C6 111°; C4-C5-C6-O7 -115°; C4-C5-C8-O9 -58°	1.24